Snake of single atoms of Na, Na12, computed

Start (Å):
Na -0.06 0.02 -0.03
Na 1.11 1.61 0.08
Na 2.57 2.39 -0.04
Na 3.80 1.20 -0.02
Na 4.89 -0.28 0.03
Na 5.96 -1.94 0.01
Na 7.46 -2.54 -0.01
Na 8.82 -1.20 -0.06
Na 9.84 0.59 -0.04
Na 10.99 2.03 -0.06
Na 12.44 2.23 -0.02
Na 13.69 0.82 -0.08

Relaxed: Na12
Energy released: 2768 kJ/mol, ±2%

Heated to 2200 K, 1.5 ps at each temperature: Na5, Na4, Na2 and Na

---

Spider of single atoms of Cl and Na, Na19Cl19

Start (Å):
Na 1.55 1.97 -0.01
Cl -0.46 2.24 -0.04
Na -2.12 0.95 -0.06
Cl -2.09 -1.06 0.00
Na -0.59 -2.24 0.09
Cl 1.55 -1.97 -0.04
Na 4.36 1.92 1.17
Cl 6.22 2.70 1.93
Na 7.76 3.24 0.18
Cl 9.29 3.86 -1.62
Na 1.77 4.53 1.17
Cl 2.54 6.40 2.07
Na 3.22 7.76 0.18
Cl 3.76 9.32 -1.69
Na -1.88 4.46 1.10
Cl -2.57 6.29 2.00
Na -3.30 7.97 0.24
Cl -3.83 9.21 -1.74
Na -4.47 1.85 1.18
Cl -6.36 2.58 1.97
Na -7.70 3.10 0.07
Cl -9.20 3.75 -1.63
Na -4.42 -1.85 1.08
Cl -6.28 -2.68 2.03
Na -7.75 -3.18 0.21
Cl -9.28 -3.90 -1.58
Na -1.76 -4.45 1.16
Cl -2.64 -6.31 1.91
Na -3.17 -7.85 0.09
Cl -3.83 -9.22 -1.77
Na 1.91 -4.50 1.07
Cl 2.59 -6.27 1.94
Na 3.29 -7.75 0.19
Cl 3.90 -9.27 -1.63
Na 4.36 -1.73 1.09
Cl 6.28 -2.63 1.90
Na 7.79 -3.11 0.13
Cl 9.26 -3.75 -1.68

Relaxed: Na19Cl19
Energy released: 36.4 eV, ±2%

---

Spiral of single atoms of S, S29

Start (Å):
S -0.46 1.12 0.09
S -1.97 -0.05 -0.02
S -1.45 -1.94 -0.03
S 0.22 -2.90 0.02
S 2.08 -2.56 0.00
S 3.43 -1.16 -0.02
S 3.79 0.70 -0.05
S 3.26 2.63 -0.05
S 1.83 3.98 0.06
S -0.05 4.72 0.02
S -1.94 4.53 0.04
S -3.55 3.62 0.09
S -4.88 2.16 0.03
S -5.53 0.35 0.10
S -5.57 -1.51 -0.00
S -5.09 -3.46 -0.03
S -3.87 -5.03 -0.01
S -2.10 -5.98 0.07
S -0.11 -6.49 -0.07
S 1.73 -6.53 0.02
S 3.49 -6.01 -0.03
S 5.14 -4.84 -0.02
S 6.34 -3.39 -0.06
S 7.30 -1.62 -0.10
S 7.52 0.25 -0.10
S 7.38 2.33 -0.02
S 6.78 4.09 0.06
S 5.51 5.63 -0.01
S 4.19 7.11 0.06

Relaxed: 2 S5, 3 S4, S3 and 2 S2
Energy released: 563 kcal/mol, ±2%

Heated to 2200 K, 1.5 ps at each temperature: 2 S5, S3 and 8 S2